## Enthalpies of isomers, calculated (isolated molecules, 298.15 K)

### C9H16O3Si (±1 kJ/mol)

isomer	relative enthalpy (kJ/mol)
C=C(CO/C=C/C(=O)O)[Si](C)(C)C	0
C=C(CO/C=C\C(=O)O)[Si](C)(C)C	13

### C13H16O (±1 kJ/mol)

isomer	relative enthalpy (kJ/mol)
CC[C@@H]1C[C@H]1/C=C\Oc1ccccc1	0
CC[C@@H]1C[C@H]1/C=C/Oc1ccccc1	3
CC[C@@H]1C[C@@H]1/C=C\Oc1ccccc1	4
CC[C@@H]1C[C@@H]1/C=C/Oc1ccccc1	8

### C3H4BrFO (±0.7 kJ/mol)

isomer	relative enthalpy (kJ/mol)
F/C=C\OCBr	0
F/C=C/OCBr	3

### C7H12N2O (±0.8 kJ/mol)

isomer	relative enthalpy (kJ/mol)
C#CC/C(=N\CCN)OC	0
C#CC/C(=N/CCN)OC	18

### C11H16BNO2S2 (±3 kJ/mol)

isomer	relative enthalpy (kJ/mol)
CS[C@@]12CC[C@@H](B(O)O)C[C@@H]1Cc1ncsc12	0
OB(O)[C@@H]1CCSCC[C@@H]1Sc1ccncc1	32

### C4H7ClN2O2 (±0.8 kJ/mol)

isomer	relative enthalpy (kJ/mol)
C/N=C(\CCl)C[N+](=O)[O-]	0
C/N=C(/CCl)C[N+](=O)[O-]	0

### C10H16N6O2 (±1.2 kJ/mol)

isomer	relative enthalpy (kJ/mol)
CC(=O)[C@@H]1CNCN[C@H](C(=O)Nc2cnn[nH]2)C1	0
CC(=O)[C@@H]1CNCN[C@@H](C(=O)Nc2cnn[nH]2)C1	2

### C19H29N3OS (±4 kJ/mol)

isomer	relative enthalpy (kJ/mol)
CN[C@@](C)(c1ccc2sncc2c1)[C@@H]1CNCCO[C@H]1C(C)(C)C	0
C(=N/[C@@H]1CC[C@H](NC[C@@]23CCCC[C@H]2CCCS3)C1)/c1cnoc1	107